Distorted molecules, calculated positions (Å) and forces (eV/Å, ±0.009). Atoms in the order of the SMILES, hydrogens last

CC(=O)C/C(CO)=N\O

Energy above the relaxed shape: 2.69 eV

18
positions, forces
C -2.41 0.36 1.11 7.15 -1.56 4.26
C -0.84 0.37 0.88 -0.45 3.94 0.87
O -0.21 1.40 1.23 -0.55 -2.07 -0.31
C -0.20 -0.74 0.14 0.68 -0.38 0.03
C 1.00 -0.22 -0.70 -2.32 -0.89 -1.20
C 2.46 -0.41 -0.22 -5.13 0.89 -3.73
O 2.38 -0.02 0.99 0.07 3.27 8.36
N 0.77 0.37 -1.81 -0.98 0.03 -1.15
O -0.75 0.39 -2.27 2.75 0.76 -0.12
H -2.67 1.11 1.73 -0.88 2.52 2.05
H -2.50 -0.57 1.52 -1.19 -2.37 1.18
H -2.77 0.40 0.25 -3.70 0.37 -7.68
H -1.02 -1.13 -0.47 0.72 -0.40 -0.14
H 0.16 -1.47 0.89 -0.30 0.13 -0.48
H 2.58 -1.43 -0.29 1.10 -2.47 -0.16
H 3.00 0.16 -0.88 1.98 1.05 -1.50
H 1.75 0.75 1.29 1.54 -2.01 -1.79
H -0.55 0.87 -3.13 -0.49 -0.82 1.51

C=CC[C@H]1C[C@@H]1/C=C/F

Energy above the relaxed shape: 1.20 eV

20
positions, forces
C -0.55 3.10 0.69 -0.04 -0.04 -0.02
C -0.25 2.07 -0.09 0.10 -0.18 0.07
C -1.18 0.95 -0.42 -0.75 1.54 -1.84
C -0.68 -0.37 -0.15 1.01 0.17 9.99
C -1.06 -1.65 -0.61 -1.11 -1.41 -1.97
C 0.35 -1.12 -0.77 1.35 -0.54 -2.30
C 1.49 -1.85 -0.17 -0.01 0.34 0.33
C 2.06 -1.47 0.96 0.02 -0.01 -0.02
F 3.09 -2.16 1.48 -0.01 0.00 0.00
H -1.54 3.19 1.13 0.02 -0.01 0.01
H 0.17 3.87 0.92 -0.03 -0.02 -0.03
H 0.75 2.00 -0.51 0.02 0.01 -0.01
H -2.16 1.14 0.01 0.09 -0.24 0.05
H -1.32 0.89 -1.51 -0.32 0.74 -0.40
H -0.52 -0.44 1.14 -0.43 0.28 -3.32
H -1.18 -2.53 0.00 -0.12 0.35 0.27
H -1.72 -1.58 -1.46 0.11 -0.53 -0.38
H 0.55 -0.68 -1.74 0.20 -0.50 -0.41
H 1.88 -2.71 -0.69 -0.08 0.04 -0.04
H 1.78 -0.63 1.57 -0.02 0.01 0.01

CS(=O)(=O)[C@H]1COC(=O)C1

Energy above the relaxed shape: 2.18 eV

18
positions, forces
C -1.72 0.94 -0.45 2.51 -0.54 -0.17
S -1.01 0.49 1.16 11.88 15.12 -6.22
O -1.88 -0.25 1.74 -11.50 -10.58 8.22
O -0.56 1.80 1.87 -1.23 -4.36 -2.50
C 0.46 -0.44 0.80 0.86 0.23 1.07
C 0.17 -1.68 -0.08 4.21 -0.48 3.53
O 0.52 -1.27 -1.32 -0.48 -0.17 -3.18
C 1.24 -0.11 -1.39 0.03 -0.09 -2.50
O 1.56 0.39 -2.45 -0.41 -0.73 1.25
C 1.49 0.33 -0.04 1.18 1.16 2.26
H -1.87 0.01 -1.00 -0.29 0.43 0.14
H -1.00 1.58 -0.97 -0.13 -0.32 0.04
H -2.57 1.53 -0.27 -1.28 0.34 0.39
H 0.87 -0.60 1.83 -0.53 -0.26 -0.82
H -0.80 -1.99 0.09 -2.20 -0.82 -0.50
H 0.91 -2.51 0.28 -1.46 1.24 -0.67
H 2.55 0.06 0.25 -1.25 0.19 -0.30
H 1.40 1.42 0.06 0.08 -0.38 -0.04